Computed bonds broken and formed (gas phase, 298.15 K, bond dissociation enthalpies in kcal/mol, from a machine-learned potential, ±0.4 kcal/mol):

O=C1CC1Cl + ClCl (chlorine) -> Cl (hydrogen chloride) + O=C1CC1(Cl)Cl: ΔH -24.5 kcal/mol
  broken: H-C in O=C1CC1Cl 95.4, Cl-Cl in ClCl (chlorine) 57.8
  formed: H-Cl in Cl (hydrogen chloride) 103.0, C-Cl in O=C1CC1(Cl)Cl 74.7